**Conformers of O=C(O)N(CCl)B(O)O, calculated (gas phase, atoms numbered as in the SMILES, hydrogens last, from a machine-learned potential, ±0.1 kcal/mol)**

conformer: shape | relative energy (kcal/mol)
- 1: O1-C2-O3-H10 -1°; O1-C2-N4-C5 177°; C2-N4-C5-Cl6 -82°; C2-N4-B7-O8 179°; N4-B7-O8-H13 -179°; hydrogen bond O9-H···O1 1.84 Å | 0.00
- 2: O1-C2-O3-H10 0°; O1-C2-N4-C5 -3°; C2-N4-C5-Cl6 -86°; C2-N4-B7-O8 179°; N4-B7-O8-H13 -179° | 2.67
- 3: O1-C2-O3-H10 -178°; O1-C2-N4-C5 2°; C2-N4-C5-Cl6 -102°; C2-N4-B7-O8 -19°; N4-B7-O8-H13 174°; hydrogen bond O3-H···O8 1.75 Å | 6.05
- 4: O1-C2-O3-H10 -154°; O1-C2-N4-C5 21°; C2-N4-C5-Cl6 85°; C2-N4-B7-O8 -175°; N4-B7-O8-H13 -177° | 12.61

14
O=C(O)N(CCl)B(O)O conformer 1, 0.00 kcal/mol
O -0.1933 -2.0391 0.9182
C 0.5383 -1.1400 0.5527
O 1.8644 -1.1802 0.7422
N 0.1236 -0.0049 -0.0925
C 1.0808 1.0181 -0.4117
Cl 1.4117 2.0953 0.9855
B -1.3046 0.2262 -0.3493
O -1.6020 1.3955 -0.9763
O -2.2575 -0.6601 -0.0064
H 2.0354 -2.0096 1.2026
H 2.0313 0.5899 -0.6977
H 0.6754 1.6472 -1.1914
H -2.5468 1.4889 -1.1064
H -1.8566 -1.4272 0.4305

14
O=C(O)N(CCl)B(O)O conformer 2, 2.67 kcal/mol
O 0.1049 -1.4974 1.9337
C 0.4550 -1.0430 0.8772
O 1.4731 -1.5900 0.1630
N -0.0872 0.0601 0.2601
C -1.2080 0.6327 0.9587
Cl -2.7501 -0.1657 0.5112
B 0.2812 0.6074 -1.0474
O -0.4295 1.7007 -1.4326
O 1.2539 0.1171 -1.8480
H 1.7757 -2.3413 0.6851
H -1.3113 1.6735 0.6877
H -1.0908 0.4935 2.0249
H -0.1531 2.0078 -2.2974
H 1.6861 -0.6555 -1.4762

14
O=C(O)N(CCl)B(O)O conformer 3, 6.05 kcal/mol
O 1.6287 -1.0460 -1.7434
C 0.7892 -1.1563 -0.8947
O 0.4178 -2.3426 -0.4231
N 0.1301 -0.0351 -0.3376
C 0.5246 1.2224 -0.8940
Cl 1.6684 2.1255 0.1783
B -0.7755 -0.0302 0.7907
O -1.3499 -1.2150 1.1672
O -1.0964 1.0981 1.4691
H -0.2937 -2.2556 0.2301
H -0.3298 1.8781 -1.0166
H 1.0453 1.0592 -1.8273
H -1.8648 -1.1370 1.9719
H -0.4944 1.8345 1.3293

14
O=C(O)N(CCl)B(O)O conformer 4, 12.61 kcal/mol
O -0.9335 2.2027 0.8502
C -0.3748 1.1534 0.9615
O 0.0294 0.7035 2.1768
N -0.0943 0.2901 -0.1022
C -0.0943 0.9197 -1.3956
Cl 1.4956 1.6657 -1.7594
B 0.0709 -1.1481 -0.0108
O 0.4513 -1.7879 -1.1452
O -0.1417 -1.8723 1.1262
H 0.7769 0.1065 2.0699
H -0.2728 0.1829 -2.1656
H -0.8219 1.7208 -1.4167
H 0.4940 -2.7374 -1.0220
H -0.5848 -1.3996 1.8328